# Torsional profiles of C=C(c1ccc(C#N)cc1)C1CC1, calculated (isolated molecules, the rest relaxed at each angle, atoms numbered as in the SMILES, hydrogens last, machine-learned potential, ±0.004 eV)

C1-C2-C3-C4 angle (degrees)	relative energy (eV)
-150	0.000
-120	0.053
-90	0.114
-60	0.051
-30	0.000
0	0.032
30	0.000
60	0.051
90	0.114
120	0.053
150	0.000
180	0.032